**Acidities, calculated (isolated molecules, 298.15 K, from a machine-learned potential, ±0.02 eV)**

**CC(=O)CCCCS**

| ion formed | atom | deprotonation enthalpy (eV) |
| --- | --- | --- |
| CC(=O)CCCC[S-] | S | 15.054 |
| [CH2-]C(=O)CCCCS | C | 15.491 |

**N#CC(CCN)CCO**

| ion formed | atom | deprotonation enthalpy (eV) |
| --- | --- | --- |
| N#CC(CCN)CC[O-] | O | 15.619 |
| N#C[C-](CCN)CCO | C | 15.856 |

**C#CC(N)C(=O)OCO**

| ion formed | atom | deprotonation enthalpy (eV) |
| --- | --- | --- |
| C#C[C-](N)C(=O)OCO | C | 14.984 |
| [C-]#CC(N)C(=O)OCO | C | 15.932 |
| C#CC([NH-])C(=O)OCO | N | 16.305 |

**COC(CN)OC**

| ion formed | atom | deprotonation enthalpy (eV) |
| --- | --- | --- |
| COC(C[NH-])OC | N | 17.092 |

**N#CC1CCCC1F**

| ion formed | atom | deprotonation enthalpy (eV) |
| --- | --- | --- |
| N#C[C-]1CCCC1F | C | 15.624 |

**Oc1ccsc1**

| ion formed | atom | deprotonation enthalpy (eV) |
| --- | --- | --- |
| [O-]c1ccsc1 | O | 15.195 |

**CC(=O)C(C)Cl**

| ion formed | atom | deprotonation enthalpy (eV) |
| --- | --- | --- |
| CC(=O)[C-](C)Cl | C | 15.572 |
| [CH2-]C(=O)C(C)Cl | C | 15.579 |

**CC(=O)C1C=C1**

| ion formed | atom | deprotonation enthalpy (eV) |
| --- | --- | --- |
| [CH2-]C(=O)C1C=C1 | C | 16.040 |
| CC(=O)[C-]1C=C1 | C | 16.919 |

**CC1CCCC(N)N1**

| ion formed | atom | deprotonation enthalpy (eV) |
| --- | --- | --- |
| CC1CCCC(N)[N-]1 | N | 16.651 |
| CC1CCCC([NH-])N1 | N | 16.937 |